# Calculated bond lengths and angles (gas phase, atoms numbered as in the SMILES, hydrogens last)

## O=C1NC(=O)[C@H](C2CC2)[C@@H]1c1cccs1

bond	length (Å)
O1=C2	1.203
C2-N3	1.384
N3-C4	1.386
C4=O5	1.203
C4-C6	1.521
C6-C7	1.509
C7-C8	1.501
C8-C9	1.504
C6-C10	1.550
C10-C11	1.493
C11:C12	1.367
C12:C13	1.422
C13:C14	1.365
C14:S15	1.711
C10-C2	1.529
S15:C11	1.720
C9-C7	1.500

angle	value (degrees)
O1-C2-N3	125.0
O1-C2-C10	128.3
N3-C2-C10	106.6
C2-N3-C4	114.6
N3-C4-O5	125.0
N3-C4-C6	107.0
O5-C4-C6	128.0
C4-C6-C7	108.7
C4-C6-C10	103.5
C7-C6-C10	113.9
C6-C7-C8	119.4
C6-C7-C9	118.8
C8-C7-C9	60.2
C7-C8-C9	59.9

## N#CCOC(=O)Cc1ccc(Cl)cc1

bond	length (Å)
N1#C2	1.155
C2-C3	1.462
C3-O4	1.427
O4-C5	1.354
C5=O6	1.201
C5-C7	1.506
C7-C8	1.510
C8:C9	1.393
C9:C10	1.389
C10:C11	1.388
C11-Cl12	1.730
C11:C13	1.388
C13:C14	1.389
C14:C8	1.393

angle	value (degrees)
N1-C2-C3	178.5
C2-C3-O4	107.3
C3-O4-C5	113.3
O4-C5-O6	122.9
O4-C5-C7	110.9
O6-C5-C7	126.2
C5-C7-C8	109.5
C7-C8-C9	120.7
C7-C8-C14	120.2
C9-C8-C14	119.1
C8-C9-C10	120.8
C9-C10-C11	119.1
C10-C11-Cl12	119.5
C10-C11-C13	121.1

## O=CC(=O)c1nnc(C(F)(F)F)o1

bond	length (Å)
O1=C2	1.200
C2-C3	1.539
C3=O4	1.202
C3-C5	1.484
C5:N6	1.294
N6:N7	1.393
N7:C8	1.288
C8-C9	1.504
C9-F10	1.330
C9-F11	1.329
C9-F12	1.319
C8:O13	1.344
O13:C5	1.352

angle	value (degrees)
O1-C2-C3	119.8
C2-C3-O4	122.6
C2-C3-C5	115.6
O4-C3-C5	121.8
C3-C5-N6	126.9
C3-C5-O13	120.0
N6-C5-O13	113.1
C5-N6-N7	106.1
N6-N7-C8	104.9
N7-C8-C9	127.7
N7-C8-O13	114.5
C9-C8-O13	117.7
C8-C9-F10	110.2
C8-C9-F11	110.2

## Cn1cncn1

bond	length (Å)
C1-N2	1.443
N2:C3	1.341
C3:N4	1.320
N4:C5	1.357
C5:N6	1.323
N6:N2	1.350

angle	value (degrees)
C1-N2-C3	129.5
C1-N2-N6	120.8
C3-N2-N6	109.7
N2-C3-N4	110.7
C3-N4-C5	102.2
N4-C5-N6	115.2
C5-N6-N2	102.2